**Enthalpies of isomers of C8H9FO (computed, isolated molecules, 298.15 K, machine-learned potential, ±0.8 kJ/mol)**

isomer	ΔH relative to the lowest isomer listed (kJ/mol)
CC#C/C=C\[C@@H](C=O)CF	0
CC#C/C=C/[C@@H](C=O)CF	5